# Conformers (computed, isolated molecules, atoms numbered as in the SMILES, hydrogens last, ±0.4 kJ/mol)

## NCCO/C=C\c1ccc(Cl)cc1

conformer	shape	ΔE (kJ/mol)
1	H14-N1-C2-C3 179°; N1-C2-C3-O4 -61°; C2-C3-O4-C5 -77°; C3-O4-C5-C6 162°; C5-C6-C7-C8 5°	0.00
2	H14-N1-C2-C3 -180°; N1-C2-C3-O4 -65°; C2-C3-O4-C5 172°; C3-O4-C5-C6 -175°; C5-C6-C7-C8 172°	0.36
3	H14-N1-C2-C3 -54°; N1-C2-C3-O4 62°; C2-C3-O4-C5 -174°; C3-O4-C5-C6 177°; C5-C6-C7-C8 6°	1.41
4	H14-N1-C2-C3 55°; N1-C2-C3-O4 -62°; C2-C3-O4-C5 169°; C3-O4-C5-C6 172°; C5-C6-C7-C8 -180°	1.52

## NCO/C=C/C(F)(F)F

conformer	shape	ΔE (kJ/mol)
1	H10-N1-C2-O3 61°; N1-C2-O3-C4 -180°; C2-O3-C4-C5 0°; C4-C5-C6-F7 -121°	0.00
2	H10-N1-C2-O3 -61°; N1-C2-O3-C4 -75°; C2-O3-C4-C5 -3°; C4-C5-C6-F7 -2°	2.18
3	H10-N1-C2-O3 65°; N1-C2-O3-C4 -77°; C2-O3-C4-C5 168°; C4-C5-C6-F7 -117°	5.56
4	H10-N1-C2-O3 -61°; N1-C2-O3-C4 -180°; C2-O3-C4-C5 179°; C4-C5-C6-F7 0°	7.22
5	H10-N1-C2-O3 152°; N1-C2-O3-C4 -62°; C2-O3-C4-C5 -176°; C4-C5-C6-F7 -121°	13.69

## NCO/C=C/C(F)F

conformer	shape	ΔE (kJ/mol)
1	H9-N1-C2-O3 -61°; N1-C2-O3-C4 180°; C2-O3-C4-C5 0°; C4-C5-C6-F7 -121°	0.00
2	H9-N1-C2-O3 -60°; N1-C2-O3-C4 -75°; C2-O3-C4-C5 -2°; C4-C5-C6-F7 -123°	1.49
3	H9-N1-C2-O3 -60°; N1-C2-O3-C4 -74°; C2-O3-C4-C5 -4°; C4-C5-C6-F7 -5°	6.26
4	H9-N1-C2-O3 -57°; N1-C2-O3-C4 -77°; C2-O3-C4-C5 161°; C4-C5-C6-F7 -122°	7.33
5	H9-N1-C2-O3 -66°; N1-C2-O3-C4 75°; C2-O3-C4-C5 -168°; C4-C5-C6-F7 119°	10.10

## NCO/C=C\C(F)F

conformer	shape	ΔE (kJ/mol)
1	H9-N1-C2-O3 57°; N1-C2-O3-C4 75°; C2-O3-C4-C5 -164°; C4-C5-C6-F7 -120°	0.00
2	H9-N1-C2-O3 61°; N1-C2-O3-C4 -179°; C2-O3-C4-C5 179°; C4-C5-C6-F7 -122°	1.89
3	H9-N1-C2-O3 82°; N1-C2-O3-C4 62°; C2-O3-C4-C5 174°; C4-C5-C6-F7 -119°	8.48